## Reaction thermochemistry (computed, isolated molecules, 298.15 K, ±0.03 eV)

| reaction | type | ΔH (eV) |
| --- | --- | --- |
| Oc1csc(-c2ccccc2)n1 + ClCl ⇌ Oc1csc(-c2ccccc2Cl)n1 + Cl | chlorination of the aromatic ring | -1.162 |
| Oc1csc(-c2ccccc2)n1 + O[N+](=O)[O-] ⇌ O=[N+]([O-])c1cccc(-c2nc(O)cs2)c1 + O | nitration of the aromatic ring with nitric acid | -1.294 |
| Oc1csc(-c2ccccc2)n1 + O[N+](=O)[O-] ⇌ O=[N+]([O-])c1ccc(-c2nc(O)cs2)cc1 + O | nitration of the aromatic ring with nitric acid | -1.302 |
| Oc1csc(-c2ccccc2)n1 + ClCl ⇌ Oc1csc(-c2cccc(Cl)c2)n1 + Cl | chlorination of the aromatic ring | -1.262 |